Enthalpies of isomers (computed, isolated molecules, 298.15 K):

**C5H11NO2 (±0.8 kJ/mol)**

isomer: ΔH relative to the lowest isomer listed (kJ/mol)
- COCC/C(C)=N\O: 0.0
- COCC/C(C)=N/O: 2.0

**C4H4FN3O (±1.7 kJ/mol)**

- ONc1cc(F)cnn1: 130.2
- O/N=C(/F)c1cn[nH]c1: 72.0
- COc1ncc(F)nn1: 19.8
- COc1cnnnc1F: 115.7
- OCc1nncnc1F: 0.0
- FCOc1ccnnn1: 78.7

**C10H17NO (±2 kJ/mol)**

- CC#CCC(=O)NCC(C)(C)C: 63.9
- CC(=O)C[C@@H]1CCC=C1N(C)C: 53.8
- O/N=C/[C@@H]1CCC[C@@H]2CC[C@@H]2C1: 201.1
- CCc1cc(N)oc1C(C)(C)C: 10.5
- N=C(CC1CC1)OCC1CCC1: 168.2
- C1CC[C@@H]2N[C@@H]3OCC[C@@H]3[C@H]2C1: 0.0

**C7H12O (±0.8 kJ/mol)**

- C=C(/C=C/CC)CO: 0.0
- C=C(/C=C\CC)CO: 13.9

**C7H11ClO2 (±1.9 kJ/mol)**

- C=CC[C@@H](Cl)COC(C)=O: 9.8
- O=C(O)[C@@H](CCl)C1CCC1: 0.0
- CC(C)/C=C/C(=O)OCCl: 10.2
- C=C[C@@H](COC)O/C=C\Cl: 211.6
- C#CCCOCOCCCl: 236.4

**C11H16N4O5 (±1.3 kJ/mol)**

- C[C@@]1(C[C@@H](/C=N\O)[C@@H](c2ncno2)[N+](=O)[O-])CCOC1: 5.8
- C[C@@]1(C[C@@H](/C=N\O)[C@H](c2ncno2)[N+](=O)[O-])CCOC1: 4.1
- C[C@@]1(C[C@@H](/C=N/O)[C@@H](c2ncno2)[N+](=O)[O-])CCOC1: 3.1
- C[C@@]1(C[C@@H](/C=N/O)[C@H](c2ncno2)[N+](=O)[O-])CCOC1: 0.0

**C9H8O4S (±3 kJ/mol)**

- O=C(O)COC(=O)c1cccc(S)c1: 16.1
- CS(=O)(=O)c1ccc(-c2ccco2)o1: 257.7
- COC(=O)c1cc(S)cc(C(=O)O)c1: 2.2
- O=C(O)CC(=O)CC(=O)c1cccs1: 61.2
- CS(=O)(=O)c1ccc2cc(O)oc2c1: 140.1
- O=C(/C=C\[C@@H](O)C(=O)O)c1cccs1: 104.8
- CC(=O)OC(=O)CC(=O)c1cccs1: 61.0
- O=C(O)[C@@H]1COC(=O)[C@H]1c1cccs1: 35.8
- O=C(O)c1cccc(C(=O)OCS)c1: 0.0
- CS(=O)(=O)c1cc2ccc(O)cc2o1: 168.8
- C[S@@](=O)C(=O)C(=O)Oc1ccccc1: 222.1
- O=C(O)[C@@H]1C(=O)OC[C@H]1c1cccs1: 31.5

**C7H6F3N3O (±3 kJ/mol)**

- CC(=O)Nc1nccc(C(F)(F)F)n1: 0.0
- FC(F)(F)O[C@@H]1CCc2cnnnc21: 238.9
- CC(=O)Nc1cnc(C(F)(F)F)nc1: 36.1
- C#Cc1n[nH]c([C@@H](CO)C(F)(F)F)n1: 235.6
- CC(=O)Nc1ccc(C(F)(F)F)nn1: 93.0
- N[C@@H](c1cncc(C(=O)F)n1)C(F)F: 85.6